Electron affinities of radicals (computed, gas phase, 298.15 K, machine-learned potential, ±0.5 kcal/mol):

radical: anion, electron affinity (kcal/mol)
- CS(=O)[CH]CC1CCC1: CS(=O)[CH-]CC1CCC1, 35.8
- CS(=O)[CH]CC1CO1: CS(=O)[CH-]CC1CO1, 41.2
- [CH2]S(=O)CCC1CCC1: [CH2-]S(=O)CCC1CCC1, 41.2
- [CH2]S(=O)CCC1CO1: [CH2-]S(=O)CCC1CO1, 44.9
- CS(=O)[CH]CS(C)=O: CS(=O)[CH-]CS(C)=O, 48.7
- [CH2]S(=O)CCS(C)=O: [CH2-]S(=O)CCS(C)=O, 49.3
- [CH2]S(=O)CC[N+](=O)[O-]: [CH2-]S(=O)CC[N+](=O)[O-], 51.5
- CS(=O)[CH]C[N+](=O)[O-]: CS(=O)[CH-]C[N+](=O)[O-], 53.6